## Conformers (calculated, isolated molecules, atoms numbered as in the SMILES, hydrogens last, ±0.4 kJ/mol)

### c1cc(OC2CCCCC2)sn1

conformer: shape, relative energy (kJ/mol)
- 1: C2-C3-O4-C5 174°; C3-O4-C5-C6 158°; O4 on C5 equatorial, 0.00
- 2: C2-C3-O4-C5 -3°; C3-O4-C5-C6 160°; O4 on C5 equatorial, 0.71
- 3: C2-C3-O4-C5 174°; C3-O4-C5-C6 -80°; O4 on C5 axial, 1.31
- 4: C2-C3-O4-C5 -156°; C3-O4-C5-C6 -72°; O4 on C5 equatorial, 13.54
- 5: C2-C3-O4-C5 0°; C3-O4-C5-C6 -65°; O4 on C5 equatorial, 15.23

### c1cc(O[C@H]2CCCC[C@H]3[C@@H]4SCCC[C@H]4[C@H]32)ncn1

- 1: C2-C3-O4-C5 -180°; C3-O4-C5-C6 81°; C10 on C11 equatorial; C17 on C16 equatorial, 0.00
- 2: C2-C3-O4-C5 -180°; C3-O4-C5-C6 81°, 11.24
- 3: C2-C3-O4-C5 178°; C3-O4-C5-C6 79°; C10 on C11 equatorial; C17 on C16 equatorial, 13.79

### c1cc(O[C@H]2CCCC[C@H]3[C@@H]4SCCC[C@H]4[C@@H]32)ncn1

- 1: C2-C3-O4-C5 176°; C3-O4-C5-C6 148°; C10 on C11 equatorial; C17 on C16 equatorial, 0.00
- 2: C2-C3-O4-C5 180°; C3-O4-C5-C6 81°; C10 on C11 equatorial; C17 on C16 equatorial, 0.18
- 3: C2-C3-O4-C5 -179°; C3-O4-C5-C6 84°; C10 on C11 equatorial; C17 on C16 equatorial, 1.37
- 4: C2-C3-O4-C5 -176°; C3-O4-C5-C6 -72°; C10 on C11 equatorial; C17 on C16 equatorial, 10.61
- 5: C2-C3-O4-C5 -178°; C3-O4-C5-C6 81°, 12.21